Distorted molecules: computed positions (Å), relaxed positions (Å), forces (eV/Å, ±0.009) and work on the way back, half of force times distance (eV); atoms in the order of the SMILES, hydrogens last

**C=C[C@H](C#N)OC#N**

12
positions, relaxed positions, forces, work
C 1.053 -0.883 1.091 0.957 -0.794 1.177 -2.520 -1.979 4.739 0.237
C -0.173 -0.956 0.543 -0.173 -0.925 0.489 1.980 0.988 -0.659 0.033
C -0.415 -0.313 -0.762 -0.416 -0.293 -0.844 -1.934 -0.324 -3.691 0.149
C 0.747 0.337 -1.411 0.779 0.338 -1.419 7.415 3.271 -3.103 0.133
N 1.799 0.839 -1.924 1.727 0.826 -1.862 -7.584 -3.549 3.620 0.408
O -1.542 0.751 -0.758 -1.494 0.693 -0.765 2.966 0.854 3.314 0.035
C -1.130 1.676 0.239 -1.286 1.639 0.098 -4.288 -16.233 -14.956 1.689
N -1.015 2.477 0.898 -1.130 2.496 0.864 2.537 14.396 12.266 -0.218
H 1.757 -0.190 0.768 1.793 -0.226 0.794 1.484 0.574 -0.686 0.007
H 1.123 -1.361 2.255 1.066 -1.259 2.145 0.229 1.332 -3.611 0.260
H -0.999 -1.426 0.974 -1.012 -1.484 0.879 -0.975 -0.897 0.597 0.004
H -0.821 -1.066 -1.616 -0.811 -1.011 -1.558 0.691 1.567 2.169 0.109

Sum of the work: 2.847 eV. Energy above the relaxed shape: 2.903 eV

**Nc1ccc(C2=C[C@H](CCl)C2)cc1**

25
positions, relaxed positions, forces, work
N -1.639 2.922 -3.320 -1.662 2.917 -3.308 0.491 0.140 -1.230 -0.013
C -1.157 1.944 -2.462 -1.202 1.983 -2.382 -5.348 -0.635 1.930 0.185
C -2.111 1.187 -1.588 -2.105 1.276 -1.580 1.024 1.410 -1.226 0.061
C -1.636 0.369 -0.551 -1.648 0.390 -0.622 -2.624 1.629 -2.398 0.118
C -0.310 0.163 -0.353 -0.278 0.178 -0.426 2.266 2.227 -3.085 0.166
C 0.160 -0.732 0.560 0.214 -0.754 0.573 3.783 -3.130 3.268 0.158
C -0.272 -1.622 1.486 -0.351 -1.588 1.470 -5.324 1.730 -1.337 0.250
C 0.966 -2.112 1.936 0.978 -2.107 1.986 3.157 -0.117 3.562 0.108
C 1.300 -1.858 3.467 1.265 -1.782 3.429 0.705 4.752 -2.422 0.214
Cl 3.004 -2.277 3.858 2.952 -2.209 3.857 -0.880 -0.137 0.001 0.018
C 1.673 -1.158 0.983 1.631 -1.147 0.944 -1.303 -0.068 -3.096 0.087
C 0.615 0.859 -1.233 0.616 0.892 -1.226 -1.979 0.069 1.111 0.004
C 0.105 1.816 -2.148 0.165 1.783 -2.190 6.627 -1.339 0.014 0.221
H -2.565 2.727 -3.639 -2.595 2.750 -3.644 -0.521 -0.035 -0.041 0.008
H -1.057 3.093 -4.153 -1.026 3.104 -4.065 -0.258 -0.144 0.857 0.033
H -3.199 1.385 -1.749 -3.168 1.430 -1.713 1.027 -0.417 0.255 0.011
H -2.426 -0.108 -0.028 -2.361 -0.149 -0.013 -0.175 -0.588 0.881 0.013
H -1.370 -1.749 1.726 -1.372 -1.822 1.738 1.428 -0.476 0.170 0.017
H 1.198 -3.140 1.849 1.173 -3.163 1.794 0.122 -1.260 -0.741 0.033
H 0.558 -2.274 4.053 0.623 -2.337 4.106 -0.896 -1.413 1.593 0.058
H 1.191 -0.654 3.635 1.153 -0.715 3.617 0.400 -2.844 -0.293 0.082
H 2.219 -0.313 1.331 2.242 -0.360 1.388 0.611 0.337 0.766 0.021
H 2.217 -1.649 0.130 2.201 -1.644 0.159 -0.356 0.427 0.891 0.017
H 1.698 0.742 -1.156 1.680 0.745 -1.094 -0.463 -0.103 0.169 0.009
H 0.970 2.277 -2.718 0.876 2.329 -2.798 -1.516 -0.014 0.401 0.055

Sum of the work: 1.933 eV. Energy above the relaxed shape: 1.983 eV

**C[Si](C)(C)/C(CN)=N\O**

23
positions, relaxed positions, forces, work
C -1.888 -1.234 0.609 -1.733 -1.120 0.650 0.372 6.491 0.287 0.405
Si -0.159 -0.469 0.771 -0.043 -0.339 0.735 0.761 2.005 -1.474 0.201
C -0.091 1.225 1.555 -0.118 1.292 1.637 -7.304 -0.499 2.627 0.190
C 1.157 -1.311 1.774 1.178 -1.452 1.601 6.005 -2.792 -11.990 1.297
C 0.443 0.099 -1.057 0.542 0.032 -1.038 -0.730 -3.203 4.710 0.116
C 0.571 1.392 -1.589 0.577 1.444 -1.562 1.559 3.484 2.041 0.123
N -0.697 1.898 -1.623 -0.802 1.932 -1.652 -4.959 -11.249 -0.372 0.075
N 1.034 -0.716 -1.752 0.859 -0.843 -1.918 1.160 -4.910 -3.581 0.508
O 0.722 -2.229 -1.398 0.751 -2.154 -1.404 -0.841 3.723 3.628 0.117
H -1.818 -2.031 -0.014 -1.704 -2.030 0.052 -0.490 -2.494 -1.395 -0.075
H -2.236 -1.236 1.607 -2.092 -1.375 1.648 -0.799 -1.137 0.927 0.040
H -2.489 -0.255 0.146 -2.447 -0.431 0.197 1.434 -2.716 0.704 0.287
H -1.004 1.894 1.192 -0.764 1.997 1.113 1.979 -1.167 0.237 0.168
H -0.548 1.078 2.715 -0.514 1.144 2.643 1.581 0.250 -2.572 0.128
H 0.731 1.813 1.611 0.873 1.740 1.738 2.684 1.383 0.091 0.146
H 2.395 -1.083 1.572 2.192 -1.059 1.525 -3.844 -0.062 0.920 0.368
H 1.222 -2.552 1.152 1.170 -2.455 1.179 -0.378 3.360 1.995 0.200
H 0.869 -1.479 2.634 0.927 -1.519 2.662 -2.201 -1.519 8.727 0.089
H 1.047 1.348 -2.510 1.121 1.456 -2.510 1.436 0.197 -1.592 0.064
H 1.044 2.080 -0.844 1.108 2.082 -0.853 0.594 -0.639 -0.694 0.021
H -1.335 1.376 -2.410 -1.285 1.436 -2.391 1.975 1.024 2.576 0.105
H -0.858 2.698 -1.868 -0.813 2.913 -1.898 -1.167 11.569 -2.897 1.261
H 0.962 -2.704 -2.133 1.017 -2.690 -2.154 1.172 -1.099 -2.901 0.055

Sum of the work: 5.885 eV. Energy above the relaxed shape: 6.218 eV